Computed reaction energies (gas phase, 298.15 K, from a machine-learned potential, ±0.6 kcal/mol)

reaction	heat of reaction (kcal/mol)	ΔG (kcal/mol)
[N-]=[N+]=CCBr + C → CBr + CC=[N+]=[N-]	4.8	3.1
NC(C=O)C(=O)NCO + C → C=O + CC(N)C(=O)NCO	10.7	9.4
CC#Cc1cnco1 + O[N+](=O)[O-] → CC#Cc1cnc([N+](=O)[O-])o1 + O	-19.2	-18.1
Clc1ncsn1 + O[N+](=O)[O-] → O=[N+]([O-])c1nc(Cl)ns1 + O	-19.4	-18.3
CSC=COP(=O)(O)O + [H][H] → CSCCOP(=O)(O)O	-33.2	-22.3
CC(C)(C)NC(N)=S + C → CC + CC(C)NC(N)=S	2.7	1.2
CCOC1CCC1CN + C → CC + COC1CCC1CN	5.8	5.2
CC1C2C1C2P(C)C + [H][H] → CCC1CC1P(C)C	-46.9	-38.6
NC(CC=O)C[N+](=O)[O-] + C#N → N#CC(O)CC(N)C[N+](=O)[O-]	-15.9	-4.1
CC(=O)NC1=CCC1 + BrBr → CC(=O)NC1(Br)CCC1Br	-31.3	-19.5
Cc1cncc(C=O)c1 + ClCl → O=Cc1cncc(CCl)c1 + Cl	-25.9	-24.9
CC1CCCCN1 + ClCl → ClCC1CCCCN1 + Cl	-29.5	-29.0